## Isomers of C3H6FO2P (calculated, gas phase, 298.15 K, ±0.3 kcal/mol)

isomer: ΔH relative to the lowest isomer listed (kcal/mol)
- O=C(O)CC[P@@H]F: 0.0
- CC(=O)OC[P@@H]F: 11.5
- O=C(O)C[P@@H]CF: 24.3
- O=C(O)[P@@H]CCF: 24.6